# Calculated enthalpies of homolysis (isolated molecules, 298.15 K, some bonds left out, machine-learned potential, ±0.02 eV)

## C#CC1CCC(SC)C1

bond,radicals formed,enthalpy of homolysis (eV)
C-S,C#CC1C[CH]CC1 + C[S],3.019
C-S,C#CC1CCC([S])C1 + [CH3],3.208
C-H,C#C[C]1CCC(SC)C1 + [H],3.673
C-H,C#CC1CC[C](SC)C1 + [H],3.905
C-H,C#CC1CCC(S[CH2])C1 + [H],4.053
C-H,C#CC1C[CH]C(SC)C1 + [H],4.167
C-H,C#CC1[CH]C(SC)CC1 + [H],4.193
C-H,C#CC1[CH]CC(SC)C1 + [H],4.239
C-C,[C]#C + CSC1C[CH]CC1,5.274
C-H,[C]#CC1CCC(SC)C1 + [H],5.771

## O=C(O)CC(=O)OCF

bond,radicals formed,enthalpy of homolysis (eV)
C-C,O=[C]O + [CH2]C(=O)OCF,3.724
C-C,[CH2]C(=O)O + O=[C]OCF,3.769
C-H,O=C(O)[CH]C(=O)OCF + [H],4.066
C-O,O=[C]CC(=O)O + [O]CF,4.109
C-O,[O]C(=O)CC(=O)O + [CH2]F,4.134
C-H,O=C(O)CC(=O)O[CH]F + [H],4.423
C-O,O=[C]CC(=O)OCF + [OH],4.742
O-H,[O]C(=O)CC(=O)OCF + [H],4.817
C-F,[CH2]OC(=O)CC(=O)O + [F],4.996

## NC(=O)CS(N)(=O)=O

bond,radicals formed,enthalpy of homolysis (eV)
C-S,[CH2]C(N)=O + N[S](=O)=O,3.075
N-S,NC(=O)C[S](=O)=O + [NH2],3.426
C-C,N[C]=O + [CH2]S(N)(=O)=O,3.864
C-H,NC(=O)[CH]S(N)(=O)=O + [H],4.293
C-N,[NH2] + NS(=O)(=O)C[C]=O,4.415
N-H,[NH]S(=O)(=O)CC(N)=O + [H],4.688
N-H,[NH]C(=O)CS(N)(=O)=O + [H],4.974

## C=CCN=CCF

bond,radicals formed,enthalpy of homolysis (eV)
C-N,[CH2]C=C + [N]=CCF,2.659
C-H,C=C[CH]N=CCF + [H],3.347
C-H,C=CCN=C[CH]F + [H],3.789
C-C,[CH]=C + [CH2]N=CCF,3.821
C-C,[CH]=NCC=C + [CH2]F,3.901
C-H,C=CCN=[C]CF + [H],4.232
C-F,[CH2]C=NCC=C + [F],4.308
C-H,C=[C]CN=CCF + [H],4.728
C-H,[CH]=CCN=CCF + [H],4.824

## OC=CCBr

bond,radicals formed,enthalpy of homolysis (eV)
C-Br,[CH2]C=CO + [Br],2.404
O-H,[O]C=CCBr + [H],3.620
C-H,OC=C[CH]Br + [H],3.747
C-C,[CH]=CO + [CH2]Br,4.452
C-H,O[C]=CCBr + [H],4.784
C-H,OC=[C]CBr + [H],4.784
C-O,[OH] + [CH]=CCBr,4.797

## CCc1scnc1O

bond,radicals formed,enthalpy of homolysis (eV)
C-C,[CH3] + [CH2]c1scnc1O,3.224
O-H,CCc1scnc1[O] + [H],3.590
C-H,C[CH]c1scnc1O + [H],3.712
C-H,[CH2]Cc1scnc1O + [H],4.408
C-C,[CH2]C + Oc1[c]scn1,4.784
C-H,CCc1s[c]nc1O + [H],4.865
C-O,CCc1[c]ncs1 + [OH],5.001

## CN(CCl)C(=O)CS

bond,radicals formed,enthalpy of homolysis (eV)
C-S,[CH2]C(=O)N(C)CCl + [SH],3.062
C-Cl,[CH2]N(C)C(=O)CS + [Cl],3.403
C-C,CN([C]=O)CCl + [CH2]S,3.456
C-H,CN(CCl)C(=O)[CH]S + [H],3.678
S-H,CN(CCl)C(=O)C[S] + [H],3.808
C-N,C[N]C(=O)CS + [CH2]Cl,3.895
C-N,C[N]CCl + O=[C]CS,3.998
C-N,[CH3] + O=C(CS)[N]CCl,4.034
C-H,[CH2]N(CCl)C(=O)CS + [H],4.130

## FC(F)CCl

bond,radicals formed,enthalpy of homolysis (eV)
C-Cl,[CH2]C(F)F + [Cl],3.632
C-C,F[CH]F + [CH2]Cl,3.967
C-H,FC(F)[CH]Cl + [H],4.299
C-H,F[C](F)CCl + [H],4.367
C-F,[F] + F[CH]CCl,5.132